# Reaction energies (computed, isolated molecules, 298.15 K, ±4 kJ/mol)

| reaction | ΔH (kJ/mol) | ΔG (kJ/mol) |
| --- | --- | --- |
| CSC1CCC(C(C)C)C1 + hydrogen peroxide, OO → CC(C)C1CCC(S(C)=O)C1 + water, O | -227 | -218 |
| CSC1CCC(C(C)C)C1 + chlorine, ClCl → CSC1CCC(C(C)C)C1Cl + hydrogen chloride, Cl | -136 | -132 |
| CSC1CCC(C(C)C)C1 + chlorine, ClCl → CSC1CCC(C(C)CCl)C1 + hydrogen chloride, Cl | -122 | -119 |
| CSC1CCC(C(C)C)C1 + methane, C → propane, CCC + CSC1CCC(C)C1 | 18 | 10 |
| FC(F)(F)CC#CCCc1ccccc1 + chlorine, ClCl → FC(F)(F)CC#CCC(Cl)c1ccccc1 + hydrogen chloride, Cl | -123 | -119 |
| FC(F)(F)CC#CCCc1ccccc1 + nitric acid, O[N+](=O)[O-] → O=[N+]([O-])c1ccc(CCC#CCC(F)(F)F)cc1 + water, O | -130 | -123 |
| FC(F)(F)CC#CCCc1ccccc1 + nitric acid, O[N+](=O)[O-] → O=[N+]([O-])c1ccccc1CCC#CCC(F)(F)F + water, O | -123 | -114 |
| FC(F)(F)CC#CCCc1ccccc1 + chlorine, ClCl → FC(F)(F)CC#CCCc1ccc(Cl)cc1 + hydrogen chloride, Cl | -124 | -121 |
| FC(F)(F)CC#CCCc1ccccc1 + chlorine, ClCl → FC(F)(F)CC#CCCc1ccccc1Cl + hydrogen chloride, Cl | -128 | -124 |
| FC(F)(F)CC#CCCc1ccccc1 + methane, C → C#CCC(F)(F)F + CCCc1ccccc1 | 32 | 20 |
| FC(F)(F)CC#CCCc1ccccc1 + chlorine, ClCl → FC(F)(F)CC#CC(Cl)Cc1ccccc1 + hydrogen chloride, Cl | -114 | -112 |
| FC(F)(F)CC#CCCc1ccccc1 + hydrogen, [H][H] → FC(F)(F)CC=CCCc1ccccc1 | -170 | -132 |